## Proton affinities, calculated (isolated molecules, 298.15 K, ±2 kJ/mol)

### C=CCNC(=O)OCCC

| ion formed | atom | proton affinity (kJ/mol) |
| --- | --- | --- |
| C=CCNC(=[OH+])OCCC | O | 883 |
| C=CCNC(=O)[OH+]CCC | O | 777 |

### COCC#CCC(=O)OC

| ion formed | atom | proton affinity (kJ/mol) |
| --- | --- | --- |
| COC(=O)CC#CC[OH+]C | O | 864 |
| COCC#CCC(=[OH+])OC | O | 863 |
| COCC#CCC(=O)[OH+]C | O | 795 |

### CC(=O)C1(P(C)C)CCCC([N+](=O)[O-])C1

| ion formed | atom | proton affinity (kJ/mol) |
| --- | --- | --- |
| CC(=O)C1([PH+](C)C)CCCC([N+](=O)[O-])C1 | P | 932 |
| CC(=[OH+])C1(P(C)C)CCCC([N+](=O)[O-])C1 | O | 872 |

### CC(=O)c1cc(S)ccn1

| ion formed | atom | proton affinity (kJ/mol) |
| --- | --- | --- |
| CC(=O)c1cc(S)cc[nH+]1 | N | 939 |
| CC(=[OH+])c1cc(S)ccn1 | O | 840 |
| CC(=O)c1cc([SH2+])ccn1 | S | 745 |

### O=C(O)CC(O)(O)Oc1ccccc1

| ion formed | atom | proton affinity (kJ/mol) |
| --- | --- | --- |
| OC(=[OH+])CC(O)(O)Oc1ccccc1 | O | 844 |
| O=C(O)CC(O)(O)[OH+]c1ccccc1 | O | 843 |
| O=C([OH2+])CC(O)(O)Oc1ccccc1 | O | 764 |

### CCOC(=O)CC(C)(C)C

| ion formed | atom | proton affinity (kJ/mol) |
| --- | --- | --- |
| CCOC(=[OH+])CC(C)(C)C | O | 856 |
| CC[OH+]C(=O)CC(C)(C)C | O | 781 |

### COC(=O)c1ccc2ccc(C#N)cc2n1

| ion formed | atom | proton affinity (kJ/mol) |
| --- | --- | --- |
| COC(=O)c1ccc2ccc(C#N)cc2[nH+]1 | N | 926 |
| COC(=[OH+])c1ccc2ccc(C#N)cc2n1 | O | 868 |
| COC(=O)c1ccc2ccc(C#[NH+])cc2n1 | N | 813 |

### COC(=O)c1ccc2c(C(C)=O)c[nH]c2c1

| ion formed | atom | proton affinity (kJ/mol) |
| --- | --- | --- |
| COC(=O)c1ccc2c(C(C)=[OH+])c[nH]c2c1 | O | 905 |
| COC(=[OH+])c1ccc2c(C(C)=O)c[nH]c2c1 | O | 874 |